Calculated vibrations of C[C@H](Cc1ccccc1)[N+](=O)[O-], C9H11NO2 (isolated molecules, harmonic)

Frequencies (harmonic, cm-1): 31, 40, 75, 93, 196, 229, 265, 285, 328, 367, 411, 481, 547, 595, 628, 637, 712, 738, 765, 829, 860, 870, 916, 928, 949, 989, 1008, 1019, 1050, 1054, 1102, 1130, 1153, 1174, 1201, 1226, 1235, 1318, 1332, 1348, 1366, 1386, 1400, 1425, 1480, 1490, 1498, 1510, 1534, 1614, 1634, 1655, 3052, 3055, 3107, 3122, 3136, 3146, 3165, 3180, 3189, 3198, 3209
Zero-point energy: 5.125 eV
Entropy at 298.15 K (vibrations below 60 cm^-1 counted as 60): 435.3 J/(mol K)
Rotational constants (GHz): 1.808, 0.617, 0.552